Reaction energies (computed, gas phase, 298.15 K, ±2 kJ/mol)

| reaction | type | reaction enthalpy (kJ/mol) |
| --- | --- | --- |
| NC=CC1CO1 + O (water) ⇌ NCC(O)C1CO1 | addition of water to the C=C bond | -27.1 |
| NC=CC1CO1 + ClCl (chlorine) ⇌ NC=CC1(Cl)CO1 + Cl (hydrogen chloride) | chlorination of a saturated carbon | -130.9 |
| NC=CC1CO1 + ClCl (chlorine) ⇌ NC=CC1OC1Cl + Cl (hydrogen chloride) | chlorination of a saturated carbon | -125.6 |
| NC=CC1CO1 + BrBr (bromine) ⇌ NC(Br)C(Br)C1CO1 | addition of bromine to the C=C bond | -113.5 |